# Tautomeric equilibria (calculated, gas phase, 298.15 K, ±0.4 to 0.9 kcal/mol)

tautomer A: tautomer B, ΔH (A to B) (kcal/mol), ΔG (A to B) (kcal/mol)
NS(=O)(=O)c1nc(S(=O)(=O)N=c2nc(C(F)F)s[nH]2)n[nH]1: NS(=O)(=O)c1n[nH]c(S(=O)(=O)Nc2nsc(C(F)F)n2)n1, -11.5, -11.6
NS(=O)(=O)c1nnc(S(=O)(=O)Nc2nsc(C(F)F)n2)[nH]1: NS(=O)(=O)c1n[nH]c(S(=O)(=O)Nc2nsc(C(F)F)n2)n1, -2.7, -2.6
NS(=O)(=O)c1nnc(S(=O)(=O)N=c2nc(C(F)F)s[nH]2)[nH]1: NS(=O)(=O)c1n[nH]c(S(=O)(=O)Nc2nsc(C(F)F)n2)n1, -13.7, -13.6
NS(=O)(=O)c1nc(S(=O)(=O)Nc2nsc(C(F)F)n2)n[nH]1: NS(=O)(=O)c1n[nH]c(S(=O)(=O)Nc2nsc(C(F)F)n2)n1, 0.5, 0.3
NS(=O)(=O)c1nnc[nH]1: NS(=O)(=O)c1nc[nH]n1, -3.3, -3.1
NS(=O)(=O)c1ncn[nH]1: NS(=O)(=O)c1nc[nH]n1, 1.0, 1.1
NS(=O)(=O)c1ncnnc1N=C(O)N=c1cns[nH]1: NS(=O)(=O)c1ncnnc1NC(=O)Nc1cnsn1, -18.7, -19.4
NS(=O)(=O)c1ncn[nH]c1=NC(=O)N=c1cns[nH]1: NS(=O)(=O)c1ncnnc1NC(=O)Nc1cnsn1, -21.9, -22.5
NS(=O)(=O)c1ncnnc1NC(=O)N=c1cns[nH]1: NS(=O)(=O)c1ncnnc1NC(=O)Nc1cnsn1, -18.0, -18.5
NS(=O)(=O)c1ncn[nH]c1=NC(O)=Nc1cnsn1: NS(=O)(=O)c1ncnnc1NC(=O)Nc1cnsn1, -12.7, -13.5